Bond dissociation enthalpies of NC(O)(C[N+](=O)[O-])c1ccncc1, computed (gas phase, 298.15 K, ±0.6 kcal/mol)

bond: radicals formed, bond dissociation enthalpy (kcal/mol)
C-N: [NH2] + O=[N+]([O-])C[C](O)c1ccncc1, 77.3
C-O: N[C](C[N+](=O)[O-])c1ccncc1 + [OH], 82.4
C-C: N[C](O)c1ccncc1 + [CH2][N+](=O)[O-], 73.6
C-C: N[C](O)C[N+](=O)[O-] + [c]1ccncc1, 96.5
N-H: [NH]C(O)(C[N+](=O)[O-])c1ccncc1 + [H], 103.9
O-H: NC([O])(C[N+](=O)[O-])c1ccncc1 + [H], 107.8
C-H: NC(O)([CH][N+](=O)[O-])c1ccncc1 + [H], 99.5
C-H: NC(O)(C[N+](=O)[O-])c1[c]cncc1 + [H], 114.1
C-H: NC(O)(C[N+](=O)[O-])c1c[c]ncc1 + [H], 107.6
C-N: [CH2]C(N)(O)c1ccncc1 + O=[N+][O-], 62.7